Electron affinities of radicals (computed, isolated molecules, 298.15 K, from a machine-learned potential, ±0.02 eV)

radical: anion, electron affinity (eV)
[O]OC(=O)C1CC(F)CO1: O=C(O[O-])C1CC(F)CO1, 2.816
O=C(OO)[C]1CC(F)CO1: O=C(OO)[C-]1CC(F)CO1, 1.745
C[C](C(=O)NCS(C)(=O)=O)C(C)C: C[C-](C(=O)NCS(C)(=O)=O)C(C)C, 1.943
CC(C)C(C)C(=O)[N]CS(C)(=O)=O: CC(C)C(C)C(=O)[N-]CS(C)(=O)=O, 3.629
CC(C)C(C)C(=O)N[CH]S(C)(=O)=O: CC(C)C(C)C(=O)N[CH-]S(C)(=O)=O, 2.043
[CH2]S(=O)(=O)CNC(=O)C(C)C(C)C: [CH2-]S(=O)(=O)CNC(=O)C(C)C(C)C, 2.555